# Bond strengths of COC(=O)C(C)OO (computed, isolated molecules, 298.15 K, some bonds left out, ±1.9 kJ/mol)

| bond | radicals formed | bond dissociation enthalpy (kJ/mol) |
| --- | --- | --- |
| O-O | COC(=O)C(C)[O] + hydroxyl radical, [OH] | 203 |
| C-O | C[CH]C(=O)OC + [O]O | 271 |
| O-H | COC(=O)C(C)O[O] + hydrogen atom, [H] | 376 |
| C-O | methyl radical, [CH3] + CC(OO)C([O])=O | 377 |
| C-H | [CH2]OC(=O)C(C)OO + hydrogen atom, [H] | 418 |
| C-O | methoxy radical, C[O] + CC([C]=O)OO | 421 |
| C-H | [CH2]C(OO)C(=O)OC + hydrogen atom, [H] | 433 |